Bond strengths of C#CCC(CCC#N)[N+](=O)[O-] (calculated, gas phase, 298.15 K, ±0.5 kcal/mol)

| bond | radicals formed | bond dissociation enthalpy (kcal/mol) |
| --- | --- | --- |
| C-H | [C]#CCC(CCC#N)[N+](=O)[O-] + hydrogen atom, [H] | 133.9 |
| C-C | [C]#C + [CH2]C(CCC#N)[N+](=O)[O-] | 125.0 |
| C-C | C#CCC(C[CH2])[N+](=O)[O-] + [C]#N | 119.9 |
| C-H | C#CCC([CH]CC#N)[N+](=O)[O-] + hydrogen atom, [H] | 100.5 |
| C-H | C#CC[C](CCC#N)[N+](=O)[O-] + hydrogen atom, [H] | 94.5 |
| C-H | C#CCC(C[CH]C#N)[N+](=O)[O-] + hydrogen atom, [H] | 93.7 |
| C-H | C#C[CH]C(CCC#N)[N+](=O)[O-] + hydrogen atom, [H] | 90.0 |
| C-C | C#CC[CH][N+](=O)[O-] + [CH2]CC#N | 88.6 |
| C-C | C#CCC([CH2])[N+](=O)[O-] + [CH2]C#N | 83.8 |
| C-C | C#C[CH2] + N#CCC[CH][N+](=O)[O-] | 76.1 |
| C-N | C#CC[CH]CCC#N + O=[N+][O-] | 61.1 |